Calculated positions (Å) and forces (eV/Å, ±0.009), one bond to hydrogen stretched or pressed. Atoms in the order of the SMILES, hydrogens last

molecule                            bond    relaxed length (Å)  length (Å)  force on H, away from its neighbour (eV/Å)  energy above the relaxed shape (eV)
C=C(C)C(=S)Cc1ccc([N+](=O)[O-])cc1  C6–H21  1.088               1.197       -2.636                                      0.159
CC(=O)C[C@H](O)[C@@H](O)Cl          C7–H17  1.086               1.303       -4.007                                      0.538

C=C(C)C(=S)Cc1ccc([N+](=O)[O-])cc1:

26
positions, forces
C 1.681 -0.583 -1.827 0.019 0.010 0.016
C 0.563 -1.262 -2.137 0.005 -0.007 -0.006
C 0.085 -1.346 -3.557 -0.041 0.010 0.020
C -0.222 -1.938 -1.090 -0.086 -0.077 0.072
S -1.576 -2.779 -1.449 -0.004 0.002 -0.028
C 0.225 -1.820 0.352 -1.196 -1.579 1.270
C -0.053 -0.454 0.943 0.008 -0.106 0.022
C 0.941 0.228 1.645 -0.020 -0.017 -0.010
C 0.692 1.471 2.210 -0.004 0.020 0.004
C -0.569 2.022 2.059 -0.002 -0.011 -0.007
N -0.842 3.339 2.647 -0.026 0.029 0.003
O -1.966 3.798 2.508 0.028 -0.010 0.003
O 0.071 3.896 3.239 -0.004 -0.013 -0.006
C -1.582 1.372 1.371 0.013 -0.016 0.009
C -1.315 0.128 0.817 -0.026 0.034 -0.011
H 2.252 -0.087 -2.599 0.001 -0.001 -0.007
H 2.048 -0.494 -0.816 0.000 0.002 -0.002
H 0.014 -2.382 -3.882 0.005 -0.003 -0.002
H 0.765 -0.809 -4.214 0.013 0.004 -0.003
H -0.913 -0.919 -3.652 0.019 -0.010 -0.003
H -0.367 -2.647 0.983 1.320 1.811 -1.389
H 1.290 -2.039 0.434 -0.028 -0.059 0.055
H 1.920 -0.219 1.755 0.010 -0.006 0.002
H 1.450 2.011 2.756 0.006 -0.005 -0.001
H -2.551 1.836 1.283 -0.008 0.004 -0.003
H -2.094 -0.394 0.279 0.001 -0.005 0.003

CC(=O)C[C@H](O)[C@@H](O)Cl:

18
positions, forces
C 1.495 -0.703 -2.189 -0.027 0.020 0.007
C 1.094 -0.296 -0.800 0.015 0.009 -0.011
O 1.933 -0.072 0.054 -0.011 0.008 0.000
C -0.385 -0.168 -0.545 0.016 0.026 0.013
C -0.885 -0.319 0.893 -0.157 -0.042 0.204
O -2.281 -0.531 0.870 0.009 -0.014 -0.070
C -0.567 0.823 1.859 -1.873 -0.224 2.995
O 0.733 0.963 2.216 -0.318 0.041 0.094
Cl -1.249 2.374 1.110 0.041 -0.088 0.087
H 0.956 -0.108 -2.926 0.010 -0.013 0.015
H 1.213 -1.744 -2.347 -0.003 -0.011 -0.005
H 2.565 -0.590 -2.317 0.016 0.002 -0.002
H -0.908 -0.915 -1.143 -0.006 0.001 0.009
H -0.690 0.807 -0.937 -0.001 0.002 -0.016
H -0.452 -1.217 1.340 -0.002 0.011 -0.004
H -2.692 0.310 0.637 0.011 -0.010 0.026
H -1.300 0.688 2.928 2.268 0.336 -3.287
H 1.302 0.677 1.476 0.008 -0.053 -0.057